Heats of reaction (computed, isolated molecules, 298.15 K, ±0.03 eV):

reaction: type | heat of reaction (eV)
- CCC1(C#N)NCC1C + C ⇌ C#N + CCC1(C)NCC1C: exchange of groups with methane | 0.428